Computed positions (Å), displacements from the relaxed shape (Å), forces (meV/Å, ±9) and work on the way back, half of force times distance (meV), distorted molecules. Atoms in the order of the SMILES, hydrogens last

Nc1ccc([C@@H](O)CC=O)cc1

23
positions, displacements, forces, work
N -0.624 -1.000 3.943 0.000 0.000 0.000 -23 -147 -148 0
C -0.566 -0.694 2.581 0.000 0.000 0.000 -109 2073 570 0
C -0.436 -1.705 1.629 0.000 0.000 0.000 228 -140 -2301 0
C -0.330 -1.389 0.280 0.000 0.000 0.000 57 2541 197 0
C -0.342 0.331 -0.281 -0.003 0.397 -0.129 204 -13975 4482 3063
C -0.165 0.269 -1.606 0.000 0.000 0.000 803 2575 -4993 0
O -0.945 1.413 -1.908 0.000 0.000 0.000 -421 1084 -2206 0
C 1.305 0.530 -1.929 0.000 0.000 0.000 353 -3 -436 0
C 1.554 0.849 -3.374 0.000 0.000 0.000 36 -39 -50 0
O 0.678 1.002 -4.197 0.000 0.000 0.000 -9 -32 42 0
C -0.468 0.942 0.802 0.000 0.000 0.000 -522 6546 2217 0
C -0.581 0.634 2.150 0.000 0.000 0.000 -72 -1703 1330 0
H -0.987 -1.917 4.144 0.000 0.000 0.000 -3 -24 -5 0
H -1.084 -0.300 4.501 0.000 0.000 0.000 35 8 -2 0
H -0.429 -2.740 1.945 0.000 0.000 0.000 -14 -108 -6 0
H -0.246 -2.189 -0.445 0.000 0.000 0.000 -23 41 -145 0
H -0.503 -0.583 -2.207 0.000 0.000 0.000 -150 -178 667 0
H -0.853 1.551 -2.856 0.000 0.000 0.000 -153 277 -164 0
H 1.925 -0.329 -1.656 0.000 0.000 0.000 -32 -10 36 0
H 1.670 1.371 -1.330 0.000 0.000 0.000 -32 -39 -48 0
H 2.611 0.950 -3.673 0.000 0.000 0.000 13 18 0 0
H -0.501 1.972 0.480 0.000 0.000 0.000 -182 1247 1104 0
H -0.685 1.428 2.878 0.000 0.000 0.000 16 -10 -142 0

Sum of the work: 3063 meV. Energy above the relaxed shape: 3857 meV

O=C(CS)[C@@H](O)CF

15
positions, displacements, forces, work
O 1.007 -1.495 -1.019 -0.049 -0.035 0.036 -3372 3200 1541 -54
C 0.225 -0.569 -0.545 -0.080 0.061 0.051 6071 -3210 1181 311
C -0.608 0.203 -1.403 0.076 0.106 0.070 -3776 122 -1362 185
S -2.548 -0.028 -0.821 -0.152 0.005 0.069 2275 4270 145 157
C 0.422 -0.192 0.974 0.051 0.120 0.079 2266 -4913 -2239 325
O 1.606 -0.941 1.636 0.153 0.038 0.160 -2526 1825 -1555 283
C 0.625 1.184 1.057 0.160 0.005 -0.074 -6621 3064 1513 578
F 1.447 1.628 0.122 0.040 -0.110 -0.156 1310 1026 177 44
H -0.448 -0.236 -2.358 0.139 0.037 0.131 -536 -530 -963 110
H -0.626 1.270 -1.618 -0.172 0.107 -0.157 699 68 1142 146
H -2.605 -1.228 -1.046 -0.105 0.131 -0.013 -112 -4140 -820 260
H -0.421 -0.654 1.354 0.149 -0.005 0.009 -1964 42 1704 139
H 1.771 -1.509 0.891 -0.076 0.006 0.116 823 -936 -479 62
H -0.602 1.724 0.940 -0.110 0.058 -0.001 3307 -1323 -395 220
H 0.600 1.336 2.123 -0.183 -0.028 -0.031 2157 1436 412 224

Sum of the work: 2989 meV. Energy above the relaxed shape: 3299 meV